Reaction enthalpies from bond strengths, calculated (isolated molecules, 298.15 K, bond dissociation enthalpies in kcal/mol, ±0.5 kcal/mol)

CN(C)CC=NCO + F → CN(C)CC=NCF + O
Broken: C-O in CN(C)CC=NCO 85.2, F-H in F 136.3
Formed: C-F in CN(C)CC=NCF 104.7, O-H in O 118.6
ΔH = 221.5 - 223.3 = -1.8 kcal/mol